Computed geometry (isolated molecules, Å, at the energy minimum):

CC(=O)[C@@H]1CN[C@@H](CN)CCC[C@@H]1S(=O)(=O)N/C=N\O, C11H22N4O4S:

42
C11H22N4O4S
H 2.347 4.721 0.028
C -0.201 -4.390 -0.308
H -0.690 2.203 1.649
C 0.479 -0.916 0.694
O -2.316 -1.233 0.646
C 0.390 -0.999 -0.838
C -0.459 0.091 1.371
H 0.315 1.996 -2.322
C 0.722 2.118 -1.313
C 1.554 -0.316 -1.557
O 1.707 -3.140 1.282
N -0.397 1.848 -0.396
H -2.733 -4.871 -1.761
H 1.992 3.704 -1.988
C -1.932 -0.197 1.146
S 0.421 -2.543 1.480
H 2.686 1.476 -1.780
C -0.108 1.542 1.005
H 2.254 1.165 -0.137
H 0.936 1.722 1.256
H -0.319 -0.005 2.453
C 1.865 1.123 -1.153
O -0.107 -2.361 2.793
H -2.958 1.656 0.895
H -1.062 2.605 -0.462
C -2.924 0.837 1.614
H 0.392 4.230 -1.481
C 1.224 3.561 -1.226
H 0.382 -2.042 -1.154
H 1.347 -0.349 -2.629
H -1.565 -3.107 0.552
N -0.628 -3.483 0.643
H 1.099 4.008 0.769
O -2.266 -4.414 -1.060
N -0.956 -4.926 -1.189
H -3.906 0.379 1.674
H 0.836 -4.684 -0.280
H 1.498 -0.636 0.981
H -2.640 1.250 2.581
H -0.557 -0.574 -1.156
N 1.821 3.860 0.076
H 2.456 -0.911 -1.397

Rotational constants (GHz): 0.506, 0.200, 0.187

CC(=O)[C@@H]1CN[C@@H](CN)CCC[C@H]1S(=O)(=O)N/C=N/O, C11H22N4O4S:

42
C11H22N4O4S
H 1.114 -2.580 0.618
N -0.186 -0.417 3.689
S -1.507 1.695 -1.660
C -3.324 0.167 -0.502
H 1.994 1.680 0.879
H -0.518 -2.621 -0.977
C -0.080 -1.306 2.533
H 3.859 1.884 -0.392
H -3.907 0.242 -1.411
H -1.164 -0.916 -2.506
H -1.083 -1.455 2.130
H 0.208 1.013 -2.939
H 3.621 0.261 0.236
C 3.720 0.843 -0.681
H 0.628 -0.500 4.282
C 1.185 1.336 -1.096
H -0.990 -0.650 4.253
O -1.111 3.023 -1.316
C 0.002 0.749 -1.897
H 1.784 -1.314 -0.356
H -0.071 1.033 2.033
O 2.562 0.102 -2.606
H -4.860 -1.938 0.888
C 2.491 0.676 -1.541
H 1.792 -0.506 1.885
H 0.335 -2.289 2.774
H 4.581 0.492 -1.241
H 1.316 2.350 -1.497
H 0.558 -1.180 -2.534
O -2.364 1.462 -2.780
H -1.216 -1.325 -0.059
C -0.341 -1.596 -0.646
C 0.910 -1.576 0.240
C 0.787 -0.660 1.456
O -4.731 -1.402 0.104
N 0.175 0.624 1.135
H 0.511 2.545 0.517
H -1.595 0.849 0.407
C -0.248 -0.768 -1.928
C 1.006 1.581 0.417
N -2.262 1.045 -0.353
N -3.582 -0.652 0.441

Rotational constants (GHz): 0.374, 0.293, 0.212

CC(=O)[C@@H]1CN[C@@H](CN)CCC[C@H]1S(=O)(=O)N/C=N\O, C11H22N4O4S:

42
C11H22N4O4S
N 3.174 3.438 -0.806
N -2.882 -0.606 3.585
H -3.096 0.952 2.232
C 1.552 -0.916 0.307
H 0.448 0.816 -0.418
H -0.293 -1.877 2.319
H -1.797 1.159 3.387
C -1.320 -1.672 -0.226
C 0.739 -0.178 -0.763
N 2.850 1.278 -1.680
H -0.650 -2.375 0.266
H -2.509 -1.370 -3.135
H 1.428 0.599 1.810
H 1.556 2.928 -1.913
S 1.778 0.144 -2.189
C -2.289 0.426 2.747
H -0.068 -0.520 3.387
H -2.753 -0.358 0.331
H 4.785 3.522 0.136
H -2.187 -0.999 4.205
H -0.189 -1.650 -2.025
C -0.507 -0.897 -1.297
C -1.291 -0.064 1.693
H -2.052 -2.281 -0.761
C -1.455 0.085 -1.971
H -3.200 -1.361 2.990
H 2.613 -0.736 0.129
H -0.914 0.833 1.182
N -2.042 -0.924 0.777
H 3.701 0.954 -1.248
H -1.344 -0.396 -4.025
C -0.109 -0.801 2.331
H 2.020 -0.943 2.379
H -2.893 0.330 -3.528
C -2.106 -0.362 -3.246
O 4.336 2.805 -0.314
H 1.422 -1.992 0.185
O 2.550 -1.018 -2.484
O 0.962 0.767 -3.182
O -1.709 1.147 -1.442
C 1.263 -0.480 1.743
C 2.480 2.594 -1.467

Rotational constants (GHz): 0.423, 0.224, 0.182

CC(=O)[C@@H]1CN[C@@H](N)N1, C5H11N3O:

20
C5H11N3O
C -1.185 -0.840 1.242
C 0.036 -0.092 -0.591
H 3.165 0.794 -1.811
H 0.620 1.732 0.566
N -2.540 -0.541 0.833
C -0.237 1.076 0.426
H -1.080 1.666 0.079
O 2.223 -0.976 -0.258
N -0.583 0.414 1.681
H -2.966 -1.364 0.431
H 0.270 0.187 2.179
H -0.486 0.106 -1.527
H 0.354 -1.822 0.366
N -0.461 -1.298 0.061
C 1.523 -0.186 -0.856
H -3.086 -0.232 1.625
H 1.784 0.427 -2.867
H 1.668 1.768 -1.741
C 2.081 0.769 -1.874
H -1.100 -1.587 2.036

Rotational constants (GHz): 3.552, 1.078, 1.018

CC(=O)[C@@H]1CN[C@@H](OC(F)(F)F)N1, C6H9F3N2O2:

22
C6H9F3N2O2
C 1.250 0.664 -0.316
F 0.958 -1.935 3.708
H -1.244 1.548 -3.428
H -0.587 0.129 -2.546
H -2.174 0.739 -2.141
C -0.213 -0.893 0.524
F -0.601 -2.863 2.546
O 0.232 -0.885 1.959
F 1.397 -2.774 1.768
O -0.420 3.150 -1.649
H -1.545 0.507 1.131
N -0.993 0.272 0.321
H 1.899 0.889 0.532
H -0.759 -1.823 0.391
C -0.582 1.966 -1.451
H 1.752 0.966 -1.234
H 1.616 -1.396 -0.203
C -0.114 1.357 -0.134
N 0.865 -0.746 -0.377
H -0.043 2.169 0.587
C 0.487 -2.081 2.482
C -1.181 1.040 -2.471

Rotational constants (GHz): 2.219, 0.367, 0.365

CC(=O)[C@@H]1CN[C@@]2(C[Si](C)(C)[C@@H](Cl)S(C)(=O)=O)C[C@H](S)[C@@H]2C1, C14H26ClNO3S2Si:

48
C14H26ClNO3S2Si
O -1.769 -3.263 0.513
C 0.246 -2.471 -0.497
H 2.770 1.906 -1.007
H 1.046 -3.216 -0.389
S 1.778 1.132 -3.639
H 0.663 -2.530 -2.641
C 1.472 0.118 -0.490
H -2.181 -4.793 -1.430
Cl -0.838 2.259 3.714
H 2.202 2.078 1.821
C 2.759 0.818 -1.003
S -2.645 1.007 1.802
H 2.468 -1.599 -1.172
C -1.047 -3.273 -0.461
C 0.282 -1.527 0.732
H -0.669 -0.999 0.750
H 2.241 -1.013 1.009
H 3.662 0.448 -0.516
H -2.952 0.184 3.985
C 0.496 -1.780 -1.867
N 1.370 -0.529 0.818
C 2.558 0.092 -2.377
C 1.704 -0.927 -1.588
C -1.387 -4.096 -1.678
H 0.313 -2.138 1.633
H -0.512 -4.631 -2.046
O -3.434 2.182 2.006
H -0.447 0.392 2.350
H -4.183 -0.383 2.821
H 0.370 1.637 -1.577
H -0.667 0.487 -0.797
H 3.466 -0.316 -2.812
H -2.002 3.275 -0.318
H 1.939 0.274 -4.652
H 2.128 3.452 0.707
H -1.409 4.274 1.004
C -1.100 3.648 0.167
O -2.630 0.380 0.506
H -0.359 -1.171 -2.168
H 1.377 3.568 2.297
H -0.558 4.271 -0.547
H -2.556 -1.119 2.801
C -3.122 -0.210 2.987
C -0.936 1.351 2.184
C 0.263 1.042 -0.669
Si -0.019 2.251 0.746
C 1.574 2.894 1.465
H -1.725 -3.436 -2.477

Rotational constants (GHz): 0.264, 0.175, 0.128